## Geometry and vibrations of CO[C@H]1CCC[C@H]2[C@@H]1[N@]2[C@@H](O)NN[C@](O)(Cc1nnn[nH]1)C(N)=O, C12H22N8O4 (calculated, isolated molecules, Å, at the energy minimum)

46
CO[C@H]1CCC[C@H]2[C@@H]1[N@]2[C@@H](O)NN[C@](O)(Cc1nnn[nH]1)C(N)=O
H 0.8784 -3.9423 0.9420
H -1.2218 2.8077 -2.1808
N -4.2780 2.1909 -2.6962
C -2.4639 1.3678 0.6880
N -2.8643 0.6097 -3.0316
O 3.3151 -2.8642 0.8318
N -0.3788 2.4037 0.1586
H -1.0111 -0.2749 2.2179
N 0.8519 2.3167 -0.5182
C 4.2740 -2.5466 -0.1562
H 3.9324 -2.8688 -1.1441
H -0.3387 2.2714 1.1609
H 4.4850 -1.4744 -0.1947
N -3.9765 0.2771 -3.7077
H 1.3957 -3.1252 2.4115
H -0.2302 0.1160 -0.5649
H -2.5324 3.3648 -1.1347
H 0.0180 -1.1687 3.3188
H 2.4944 1.1629 -1.6756
H -2.0630 0.0048 -2.9683
H -0.6224 -1.9420 0.4392
H 5.1847 -3.0788 0.1008
C 1.8609 1.4665 0.0897
C -0.1202 -0.9029 2.2678
H 3.1802 -0.3852 1.2136
C 2.1724 -0.7535 1.0626
O 2.9044 1.3344 -0.8203
H -1.0715 -2.7921 1.9013
O -1.0528 0.4026 -1.0229
H 1.2335 3.2485 -0.6133
H -4.1169 0.2546 1.0623
C -2.0616 2.4837 -1.5636
N -3.4072 0.4565 0.3822
H 1.3895 0.6877 2.5147
C 1.0188 -2.9633 1.3983
C 1.0918 -0.1162 1.8491
N 1.2534 0.1827 0.4087
C -0.2890 -2.1817 1.4518
N -4.8148 1.2350 -3.5028
H 1.8358 -2.2227 -0.4471
C 2.0824 -2.2081 0.6230
C -1.4461 1.6353 -0.4422
H -3.3443 -0.0919 -0.4544
C -3.0612 1.7817 -2.4086
H 2.3154 1.9016 0.9914
O -2.4016 1.9395 1.7622

Frequencies (harmonic, cm-1): 18, 21, 35, 47, 54, 63, 75, 92, 108, 118, 143, 175, 177, 192, 229, 237, 266, 273, 275, 287, 315, 336, 344, 357, 358, 395, 396, 420, 427, 457, 480, 513, 548, 548, 562, 584, 602, 634, 643, 652, 666, 706, 745, 768, 773, 805, 806, 816, 846, 868, 896, 909, 914, 942, 956, 967, 1002, 1035, 1038, 1064, 1067, 1071, 1080, 1087, 1093, 1097, 1108, 1127, 1130, 1140, 1153, 1157, 1161, 1184, 1188, 1204, 1228, 1231, 1249, 1254, 1266, 1269, 1293, 1309, 1317, 1344, 1348, 1365, 1380, 1389, 1394, 1395, 1402, 1414, 1435, 1455, 1464, 1474, 1483, 1493, 1494, 1501, 1502, 1504, 1507, 1511, 1519, 1592, 1622, 1759, 2968, 2979, 3002, 3037, 3039, 3045, 3060, 3061, 3090, 3096, 3103, 3128, 3139, 3145, 3156, 3334, 3528, 3531, 3604, 3650, 3743, 3785
Zero-point energy: 10.378 eV
Entropy at 298.15 K (vibrations below 60 cm^-1 counted as 60): 666.5 J/(mol K)
Rotational constants (GHz): 0.409, 0.137, 0.136